Calculated positions (Å), relaxed molecules. Atoms in the order of the SMILES, hydrogens last

## COC(=O)N1C[C@H]1SC

atom x y z
C1 -0.215 -2.486 0.851
O2 -0.637 -1.141 0.605
C3 0.025 -0.228 1.328
O4 0.859 -0.484 2.156
N5 -0.456 1.050 1.036
C6 0.502 2.137 1.072
C7 -0.079 1.700 -0.226
S8 1.017 0.927 -1.377
C9 -0.196 0.077 -2.407
H10 0.841 -2.597 0.617
H11 -0.821 -3.104 0.198
H12 -0.382 -2.749 1.892
H13 0.153 3.049 1.533
H14 1.530 1.863 1.268
H15 -0.880 2.276 -0.671
H16 0.363 -0.459 -3.170
H17 -0.771 -0.624 -1.811
H18 -0.853 0.796 -2.891

## CC(=O)O/C=N\CCCl

C5=N6 Z: O4 and C7 on the same side

atom x y z
C1 -1.540 -0.731 -2.697
C2 -1.478 -1.298 -1.315
O3 -2.074 -2.251 -0.906
O4 -0.615 -0.555 -0.543
C5 -0.449 -0.941 0.774
N6 0.313 -0.318 1.553
C7 1.031 0.839 1.035
C8 1.866 1.411 2.159
Cl9 2.757 2.846 1.587
H10 -0.544 -0.736 -3.135
H11 -1.874 0.302 -2.649
H12 -2.220 -1.322 -3.298
H13 -1.021 -1.807 1.070
H14 1.673 0.556 0.199
H15 0.334 1.595 0.667
H16 2.597 0.689 2.509
H17 1.242 1.722 2.990

## C=CC/C(=N/O)C(=O)O

C4=N5 Z: C7 and O6 on the same side

atom x y z
C1 0.862 -2.349 -1.161
C2 0.554 -1.059 -1.278
C3 -0.724 -0.468 -0.749
C4 -0.471 0.518 0.356
N5 -0.860 0.155 1.521
O6 -0.605 1.098 2.531
C7 0.211 1.809 -0.055
O8 0.382 2.036 -1.222
O9 0.616 2.652 0.891
H10 0.194 -3.044 -0.670
H11 1.787 -2.741 -1.558
H12 1.232 -0.375 -1.775
H13 -1.367 -1.253 -0.358
H14 -1.244 0.054 -1.552
H15 -0.914 0.653 3.322
H16 0.347 2.314 1.758